Calculated electron affinities of radicals (gas phase, 298.15 K, machine-learned potential, ±2 kJ/mol)

{"radical": "CC(C)C1=Nc2ccc(Cl)cc2[N]1", "anion": "CC(C)c1nc2ccc(Cl)cc2[n-]1", "electron_affinity_kj_per_mol": 318.3}
{"radical": "CC(C)C1=Nc2ccc(F)cc2[N]1", "anion": "CC(C)c1nc2ccc(F)cc2[n-]1", "electron_affinity_kj_per_mol": 307.0}
{"radical": "CC(C)C1=Nc2ccc(N(C)C)cc2[N]1", "anion": "CC(C)c1nc2ccc(N(C)C)cc2[n-]1", "electron_affinity_kj_per_mol": 253.3}